Conformers (computed, gas phase, atoms numbered as in the SMILES, hydrogens last, ±0.1 kcal/mol)

COc1ccc(/C=N/OC(=O)CN)cc1

conformer: shape | ΔE (kcal/mol)
1: C1-O2-C3-C4 0°; C5-C6-C7-N8 179°; C7-N8-O9-C10 178°; N8-O9-C10-O11 180°; O9-C10-C12-N13 -179° | 0.00
2: C1-O2-C3-C4 1°; C5-C6-C7-N8 -180°; C7-N8-O9-C10 180°; N8-O9-C10-O11 -1°; O9-C10-C12-N13 178° | 0.14
3: C1-O2-C3-C4 0°; C5-C6-C7-N8 0°; C7-N8-O9-C10 180°; N8-O9-C10-O11 -180°; O9-C10-C12-N13 180° | 0.19
4: C1-O2-C3-C4 0°; C5-C6-C7-N8 0°; C7-N8-O9-C10 -180°; N8-O9-C10-O11 0°; O9-C10-C12-N13 180° | 0.24

COc1ccc(/C=N\OC(=O)CN)cc1

1: C1-O2-C3-C4 -1°; C5-C6-C7-N8 -1°; C7-N8-O9-C10 -179°; N8-O9-C10-O11 -180°; O9-C10-C12-N13 -180° | 0.00
2: C1-O2-C3-C4 0°; C5-C6-C7-N8 -180°; C7-N8-O9-C10 -179°; N8-O9-C10-O11 -179°; O9-C10-C12-N13 179° | 0.18
3: C1-O2-C3-C4 1°; C5-C6-C7-N8 177°; C7-N8-O9-C10 -177°; N8-O9-C10-O11 2°; O9-C10-C12-N13 -179° | 1.30
4: C1-O2-C3-C4 -1°; C5-C6-C7-N8 1°; C7-N8-O9-C10 179°; N8-O9-C10-O11 -1°; O9-C10-C12-N13 -180° | 1.30

COc1ccc(/C=N/OC(=O)COC(C)=O)cc1

1: C1-O2-C3-C4 0°; C5-C6-C7-N8 176°; C7-N8-O9-C10 178°; N8-O9-C10-O11 -179°; O9-C10-C12-O13 -177° | 0.00
2: C1-O2-C3-C4 1°; C5-C6-C7-N8 0°; C7-N8-O9-C10 -178°; N8-O9-C10-O11 -178°; O9-C10-C12-O13 -180° | 0.20
3: C1-O2-C3-C4 -179°; C5-C6-C7-N8 -1°; C7-N8-O9-C10 -175°; N8-O9-C10-O11 2°; O9-C10-C12-O13 -173° | 0.60
4: C1-O2-C3-C4 0°; C5-C6-C7-N8 1°; C7-N8-O9-C10 175°; N8-O9-C10-O11 -2°; O9-C10-C12-O13 174° | 0.69
5: C1-O2-C3-C4 1°; C5-C6-C7-N8 -180°; C7-N8-O9-C10 174°; N8-O9-C10-O11 0°; O9-C10-C12-O13 9° | 1.62

COc1ccc(/C=N\OC(=O)COC(C)=O)cc1

1: C1-O2-C3-C4 0°; C5-C6-C7-N8 -1°; C7-N8-O9-C10 177°; N8-O9-C10-O11 177°; O9-C10-C12-O13 -180° | 0.00
2: C1-O2-C3-C4 1°; C5-C6-C7-N8 3°; C7-N8-O9-C10 180°; N8-O9-C10-O11 -178°; O9-C10-C12-O13 -178° | 0.01
3: C1-O2-C3-C4 0°; C5-C6-C7-N8 -179°; C7-N8-O9-C10 -178°; N8-O9-C10-O11 -178°; O9-C10-C12-O13 -180° | 0.20
4: C1-O2-C3-C4 -1°; C5-C6-C7-N8 178°; C7-N8-O9-C10 179°; N8-O9-C10-O11 179°; O9-C10-C12-O13 178° | 0.64
5: C1-O2-C3-C4 179°; C5-C6-C7-N8 153°; C7-N8-O9-C10 167°; N8-O9-C10-O11 -10°; O9-C10-C12-O13 -21° | 1.25

COc1ccc(/C=N/OC(=O)CS)cc1

1: C1-O2-C3-C4 180°; C5-C6-C7-N8 1°; C7-N8-O9-C10 180°; N8-O9-C10-O11 -178°; O9-C10-C12-S13 78° | 0.00
2: C1-O2-C3-C4 0°; C5-C6-C7-N8 0°; C7-N8-O9-C10 179°; N8-O9-C10-O11 -179°; O9-C10-C12-S13 78° | 0.20
3: C1-O2-C3-C4 179°; C5-C6-C7-N8 -2°; C7-N8-O9-C10 174°; N8-O9-C10-O11 2°; O9-C10-C12-S13 93° | 0.31
4: C1-O2-C3-C4 0°; C5-C6-C7-N8 -178°; C7-N8-O9-C10 -179°; N8-O9-C10-O11 -2°; O9-C10-C12-S13 153° | 0.46
5: C1-O2-C3-C4 -179°; C5-C6-C7-N8 -180°; C7-N8-O9-C10 -174°; N8-O9-C10-O11 5°; O9-C10-C12-S13 -144° | 0.53

COc1ccc(/C=N\OC(=O)CS)cc1

1: C1-O2-C3-C4 1°; C5-C6-C7-N8 3°; C7-N8-O9-C10 177°; N8-O9-C10-O11 -178°; O9-C10-C12-S13 78° | 0.00
2: C1-O2-C3-C4 -179°; C5-C6-C7-N8 3°; C7-N8-O9-C10 177°; N8-O9-C10-O11 -179°; O9-C10-C12-S13 79° | 0.22
3: C1-O2-C3-C4 -1°; C5-C6-C7-N8 179°; C7-N8-O9-C10 -178°; N8-O9-C10-O11 -178°; O9-C10-C12-S13 170° | 0.84
4: C1-O2-C3-C4 179°; C5-C6-C7-N8 178°; C7-N8-O9-C10 176°; N8-O9-C10-O11 -5°; O9-C10-C12-S13 147° | 1.80
5: C1-O2-C3-C4 -1°; C5-C6-C7-N8 -24°; C7-N8-O9-C10 166°; N8-O9-C10-O11 -10°; O9-C10-C12-S13 49° | 2.02